Enthalpies of homolysis (computed, isolated molecules, 298.15 K, from a machine-learned potential, ±0.5 kcal/mol)

C=C(c1cccs1)C1CC1

bond: radicals formed | enthalpy of homolysis (kcal/mol)
C-H: C=C([C]1CC1)c1cccs1 + hydrogen atom, [H] | 96.1
C-C: C=[C]c1cccs1 + [CH]1CC1 | 101.3
C-H: C=C(c1cccs1)C1[CH]C1 + hydrogen atom, [H] | 108.7
C-H: [CH]=C(c1cccs1)C1CC1 + hydrogen atom, [H] | 112.5
C-H: C=C(c1[c]ccs1)C1CC1 + hydrogen atom, [H] | 114.9
C-H: C=C(c1c[c]cs1)C1CC1 + hydrogen atom, [H] | 115.3
C-H: C=C(c1cc[c]s1)C1CC1 + hydrogen atom, [H] | 117.5
C-C: C=[C]C1CC1 + [c]1cccs1 | 118.2

CC(=O)NCCC(C)C#N

C-C: CC(=O)NCC[CH]C#N + methyl radical, [CH3] | 82.2
C-C: [CH2]CNC(C)=O + C[CH]C#N | 83.2
C-C: [CH2]NC(C)=O + [CH2]C(C)C#N | 86.1
C-C: methyl radical, [CH3] + CC(C#N)CCN[C]=O | 88.7
C-H: C[C](C#N)CCNC(C)=O + hydrogen atom, [H] | 88.9
C-H: CC(=O)N[CH]CC(C)C#N + hydrogen atom, [H] | 95.3
C-N: acetyl radical, C[C]=O + CC(C#N)CC[NH] | 96.2
C-N: CC([NH])=O + [CH2]CC(C)C#N | 96.9
C-H: [CH2]C(=O)NCCC(C)C#N + hydrogen atom, [H] | 98.4
C-H: CC(=O)NC[CH]C(C)C#N + hydrogen atom, [H] | 101.0
C-H: [CH2]C(C#N)CCNC(C)=O + hydrogen atom, [H] | 103.2
N-H: CC(=O)[N]CCC(C)C#N + hydrogen atom, [H] | 108.0
C-C: C[CH]CCNC(C)=O + [C]#N | 120.7